## Calculated enthalpies of isomers (gas phase, 298.15 K)

### C6H9NO4 (±0.9 kJ/mol)

{"isomer": "C=C(CO/C=C\\OC)[N+](=O)[O-]", "delta_h_relative_to_the_lowest_isomer_listed_kj_per_mol": 0}
{"isomer": "C=C(CO/C=C/OC)[N+](=O)[O-]", "delta_h_relative_to_the_lowest_isomer_listed_kj_per_mol": 3}

### C10H16N3OP (±3 kJ/mol)

{"isomer": "CCc1nccc(N(C(C)=O)P(C)C)n1", "delta_h_relative_to_the_lowest_isomer_listed_kj_per_mol": 0}
{"isomer": "CP(C)[C@@H](N)C(=O)NCc1ccncc1", "delta_h_relative_to_the_lowest_isomer_listed_kj_per_mol": 42}
{"isomer": "CN(C)c1cnc(P(C)C)c(/C=N/O)c1", "delta_h_relative_to_the_lowest_isomer_listed_kj_per_mol": 278}
{"isomer": "CC(=O)N[C@@H](N)[P@](C)c1ccc(N)cc1", "delta_h_relative_to_the_lowest_isomer_listed_kj_per_mol": 17}
{"isomer": "CP(C)c1cncc(NC[C@@H]2CCO2)n1", "delta_h_relative_to_the_lowest_isomer_listed_kj_per_mol": 206}

### C8H15N3O (±0.9 kJ/mol)

{"isomer": "C[C@@H]1CCO[C@H](N(N)C#N)CC1", "delta_h_relative_to_the_lowest_isomer_listed_kj_per_mol": 0}
{"isomer": "C[C@@H]1CCO[C@@H](N(N)C#N)CC1", "delta_h_relative_to_the_lowest_isomer_listed_kj_per_mol": 2}

### C9H19N3O (±1 kJ/mol)

{"isomer": "NC[C@@H]1CO[C@@H]2CC[C@@H](N)[C@H]2CN1", "delta_h_relative_to_the_lowest_isomer_listed_kj_per_mol": 10}
{"isomer": "NC[C@@H]1CO[C@@H]2CC[C@@H](N)[C@@H]2CN1", "delta_h_relative_to_the_lowest_isomer_listed_kj_per_mol": 0}
{"isomer": "NC[C@@H]1CO[C@H]2CC[C@@H](N)[C@@H]2CN1", "delta_h_relative_to_the_lowest_isomer_listed_kj_per_mol": 4}
{"isomer": "NC[C@@H]1CO[C@@H]2CC[C@H](N)[C@@H]2CN1", "delta_h_relative_to_the_lowest_isomer_listed_kj_per_mol": 10}